Computed bond lengths and angles of COCS(=O)(=O)C1CCCCC1 (gas phase, atoms numbered as in the SMILES, hydrogens last)

bond	length (Å)
C1-O2	1.426
O2-C3	1.390
C3-S4	1.800
S4=O5	1.437
S4=O6	1.439
S4-C7	1.785
C7-C8	1.530
C8-C9	1.526
C9-C10	1.524
C10-C11	1.524
C11-C12	1.527
C12-C7	1.525

angle	value (degrees)
C1-O2-C3	114.0
O2-C3-S4	113.2
C3-S4-O5	106.3
C3-S4-O6	108.0
C3-S4-C7	104.5
O5-S4-O6	119.8
O5-S4-C7	109.5
O6-S4-C7	107.7
S4-C7-C8	107.5
S4-C7-C12	112.0
C8-C7-C12	111.8
C7-C8-C9	110.2
C8-C9-C10	111.3
C9-C10-C11	110.9